Vibrations, calculated (gas phase, harmonic):

C[S@@](=O)C/C=C/N, C4H9NOS:

Harmonic vibrations (cm^-1): 64, 78, 152, 208, 249, 289, 310, 338, 368, 384, 550, 625, 679, 739, 828, 860, 949, 966, 974, 1045, 1104, 1126, 1155, 1247, 1264, 1327, 1339, 1384, 1458, 1462, 1474, 1657, 1731, 3042, 3046, 3107, 3148, 3155, 3161, 3168, 3569, 3676
Zero-point energy: 344 kJ/mol
Entropy at 298.15 K (vibrations below 60 cm^-1 counted as 60): 386.1 J/(mol K)
Rotational constants (GHz): 5.651, 1.017, 0.928

C=C[C@@H](N=C=O)[S@@](C)=O, C5H7NO2S:

Harmonic vibrations (cm^-1): 56, 71, 90, 121, 197, 204, 264, 293, 346, 365, 422, 501, 582, 598, 698, 704, 754, 911, 948, 954, 958, 998, 1017, 1108, 1154, 1215, 1311, 1324, 1332, 1447, 1456, 1463, 1470, 1691, 2281, 3047, 3092, 3150, 3153, 3165, 3167, 3246
Zero-point energy: 307 kJ/mol
Entropy at 298.15 K (vibrations below 60 cm^-1 counted as 60): 416.8 J/(mol K)
Rotational constants (GHz): 1.532, 1.362, 0.907